Bond lengths and angles (calculated, isolated molecules, atoms numbered as in the SMILES, hydrogens last):

FN1CCC(Cc2ccccc2)CC1:

bond: length (Å)
- F1-N2: 1.438
- N2-C3: 1.456
- C3-C4: 1.522
- C4-C5: 1.525
- C5-C6: 1.531
- C6-C7: 1.504
- C7:C8: 1.394
- C8:C9: 1.392
- C9:C10: 1.390
- C10:C11: 1.392
- C11:C12: 1.389
- C5-C13: 1.525
- C13-C14: 1.522
- C14-N2: 1.456
- C12:C7: 1.396

angle: value (degrees)
- F1-N2-C3: 104.1
- F1-N2-C14: 104.2
- C3-N2-C14: 110.7
- N2-C3-C4: 107.9
- C3-C4-C5: 111.2
- C4-C5-C6: 111.2
- C4-C5-C13: 109.2
- C6-C5-C13: 112.3
- C5-C6-C7: 112.9
- C6-C7-C8: 121.4
- C6-C7-C12: 120.1
- C8-C7-C12: 118.5
- C7-C8-C9: 120.9
- C8-C9-C10: 120.1

FN1CCC(Cl)CC1:

bond: length (Å)
- F1-N2: 1.435
- N2-C3: 1.457
- C3-C4: 1.522
- C4-C5: 1.520
- C5-Cl6: 1.802
- C5-C7: 1.520
- C7-C8: 1.522
- C8-N2: 1.458

angle: value (degrees)
- F1-N2-C3: 104.1
- F1-N2-C8: 104.1
- C3-N2-C8: 110.4
- N2-C3-C4: 107.6
- C3-C4-C5: 111.6
- C4-C5-Cl6: 109.9
- C4-C5-C7: 110.8
- Cl6-C5-C7: 109.9
- C5-C7-C8: 111.7
- C7-C8-N2: 107.7

N#CC1CCN(C(F)(F)F)CC1:

bond: length (Å)
- N1#C2: 1.157
- C2-C3: 1.469
- C3-C4: 1.533
- C4-C5: 1.518
- C5-N6: 1.467
- N6-C7: 1.401
- C7-F8: 1.333
- C7-F9: 1.353
- C7-F10: 1.333
- N6-C11: 1.467
- C11-C12: 1.518
- C12-C3: 1.533

angle: value (degrees)
- N1-C2-C3: 178.4
- C2-C3-C4: 110.2
- C2-C3-C12: 110.2
- C4-C3-C12: 109.8
- C3-C4-C5: 111.2
- C4-C5-N6: 109.1
- C5-N6-C7: 113.2
- C5-N6-C11: 111.6
- C7-N6-C11: 113.2
- N6-C7-F8: 110.9
- N6-C7-F9: 114.1
- N6-C7-F10: 110.9
- F8-C7-F9: 106.2
- F8-C7-F10: 108.1

N#CC1CCN(C2CC2)CC1:

bond: length (Å)
- N1#C2: 1.157
- C2-C3: 1.469
- C3-C4: 1.534
- C4-C5: 1.519
- C5-N6: 1.459
- N6-C7: 1.433
- C7-C8: 1.496
- C8-C9: 1.508
- N6-C10: 1.459
- C10-C11: 1.519
- C11-C3: 1.534
- C9-C7: 1.496

angle: value (degrees)
- N1-C2-C3: 178.9
- C2-C3-C4: 110.3
- C2-C3-C11: 110.3
- C4-C3-C11: 109.7
- C3-C4-C5: 111.0
- C4-C5-N6: 110.5
- C5-N6-C7: 110.8
- C5-N6-C10: 110.7
- C7-N6-C10: 110.9
- N6-C7-C8: 117.4
- N6-C7-C9: 117.4
- C8-C7-C9: 60.5
- C7-C8-C9: 59.7
- C8-C9-C7: 59.7

N#CN1CCC(Br)CC1:

bond: length (Å)
- N1#C2: 1.162
- C2-N3: 1.340
- N3-C4: 1.469
- C4-C5: 1.517
- C5-C6: 1.519
- C6-Br7: 1.966
- C6-C8: 1.519
- C8-C9: 1.517
- C9-N3: 1.469

angle: value (degrees)
- N1-C2-N3: 177.9
- C2-N3-C4: 115.1
- C2-N3-C9: 115.1
- C4-N3-C9: 114.2
- N3-C4-C5: 109.1
- C4-C5-C6: 112.1
- C5-C6-Br7: 109.9
- C5-C6-C8: 111.5
- Br7-C6-C8: 109.9
- C6-C8-C9: 112.1
- C8-C9-N3: 109.1

N#CN1CCC(CO)CC1:

bond: length (Å)
- N1#C2: 1.163
- C2-N3: 1.340
- N3-C4: 1.467
- C4-C5: 1.517
- C5-C6: 1.525
- C6-C7: 1.513
- C7-O8: 1.420
- C6-C9: 1.525
- C9-C10: 1.516
- C10-N3: 1.469

angle: value (degrees)
- N1-C2-N3: 178.0
- C2-N3-C4: 115.0
- C2-N3-C10: 115.3
- C4-N3-C10: 114.0
- N3-C4-C5: 109.4
- C4-C5-C6: 111.1
- C5-C6-C7: 110.7
- C5-C6-C9: 109.9
- C7-C6-C9: 111.6
- C6-C7-O8: 108.1
- C6-C9-C10: 111.1
- C9-C10-N3: 109.5